Bond lengths and angles (calculated, isolated molecules, atoms numbered as in the SMILES, hydrogens last)

**O=C(C[C@]12CNC[C@@H](Cl)[C@H]1CCN2)Oc1cccc2cnccc12**

bond: length (Å)
- O1=C2: 1.200
- C2-C3: 1.503
- C3-C4: 1.523
- C4-C5: 1.538
- C5-N6: 1.459
- N6-C7: 1.458
- C7-C8: 1.518
- C8-Cl9: 1.794
- C8-C10: 1.522
- C10-C11: 1.537
- C11-C12: 1.541
- C12-N13: 1.468
- C2-O14: 1.364
- O14-C15: 1.391
- C15:C16: 1.365
- C16:C17: 1.414
- C17:C18: 1.370
- C18:C19: 1.415
- C19:C20: 1.419
- C20:N21: 1.311
- N21:C22: 1.361
- C22:C23: 1.370
- C23:C24: 1.414
- C10-C4: 1.541
- C24:C15: 1.414
- N13-C4: 1.458
- C24:C19: 1.412

angle: value (degrees)
- O1-C2-C3: 126.8
- O1-C2-O14: 122.8
- C3-C2-O14: 110.3
- C2-C3-C4: 113.5
- C3-C4-C5: 111.4
- C3-C4-C10: 111.1
- C3-C4-N13: 110.7
- C5-C4-C10: 109.4
- C5-C4-N13: 113.2
- C10-C4-N13: 100.7
- C4-C5-N6: 109.8
- C5-N6-C7: 110.2
- N6-C7-C8: 107.3
- C7-C8-Cl9: 109.4

**O=C(C[C@@]12COCC[C@H]1CCOC2)[C@H]1OCC[C@H]2C[C@H]21**

bond: length (Å)
- O1=C2: 1.213
- C2-C3: 1.507
- C3-C4: 1.530
- C4-C5: 1.528
- C5-O6: 1.420
- O6-C7: 1.417
- C7-C8: 1.521
- C8-C9: 1.522
- C9-C10: 1.522
- C10-C11: 1.521
- C11-O12: 1.417
- O12-C13: 1.419
- C2-C14: 1.523
- C14-O15: 1.413
- O15-C16: 1.421
- C16-C17: 1.517
- C17-C18: 1.519
- C18-C19: 1.505
- C19-C20: 1.500
- C9-C4: 1.545
- C20-C14: 1.514
- C13-C4: 1.529
- C20-C18: 1.509

angle: value (degrees)
- O1-C2-C3: 124.9
- O1-C2-C14: 118.1
- C3-C2-C14: 117.0
- C2-C3-C4: 116.6
- C3-C4-C5: 110.4
- C3-C4-C9: 111.1
- C3-C4-C13: 110.6
- C5-C4-C9: 106.4
- C5-C4-C13: 111.7
- C9-C4-C13: 106.5
- C4-C5-O6: 111.0
- C5-O6-C7: 111.7
- O6-C7-C8: 112.1
- C7-C8-C9: 109.3

**O=C(C[C@H]1[C@H](Cc2cncc3ccccc23)C[C@H]1Cl)c1ccsn1**

bond: length (Å)
- O1=C2: 1.216
- C2-C3: 1.507
- C3-C4: 1.527
- C4-C5: 1.554
- C5-C6: 1.529
- C6-C7: 1.504
- C7:C8: 1.375
- C8:N9: 1.359
- N9:C10: 1.310
- C10:C11: 1.417
- C11:C12: 1.414
- C12:C13: 1.371
- C13:C14: 1.412
- C14:C15: 1.373
- C15:C16: 1.417
- C5-C17: 1.551
- C17-C18: 1.532
- C18-Cl19: 1.777
- C2-C20: 1.490
- C20:C21: 1.418
- C21:C22: 1.367
- C22:S23: 1.701
- S23:N24: 1.635
- C18-C4: 1.544
- N24:C20: 1.326
- C16:C7: 1.424
- C16:C11: 1.416

angle: value (degrees)
- O1-C2-C3: 122.1
- O1-C2-C20: 119.2
- C3-C2-C20: 118.6
- C2-C3-C4: 110.2
- C3-C4-C5: 112.7
- C3-C4-C18: 114.5
- C5-C4-C18: 87.2
- C4-C5-C6: 114.2
- C4-C5-C17: 88.9
- C6-C5-C17: 113.5
- C5-C6-C7: 113.8
- C6-C7-C8: 119.6
- C6-C7-C16: 122.7
- C8-C7-C16: 117.7

**O=C(C[C@H]1[C@@H](Cc2cncc3ccccc23)C[C@H]1Cl)c1ccsn1**

bond: length (Å)
- O1=C2: 1.213
- C2-C3: 1.512
- C3-C4: 1.514
- C4-C5: 1.557
- C5-C6: 1.522
- C6-C7: 1.502
- C7:C8: 1.374
- C8:N9: 1.360
- N9:C10: 1.310
- C10:C11: 1.418
- C11:C12: 1.414
- C12:C13: 1.371
- C13:C14: 1.412
- C14:C15: 1.373
- C15:C16: 1.418
- C5-C17: 1.546
- C17-C18: 1.531
- C18-Cl19: 1.781
- C2-C20: 1.491
- C20:C21: 1.419
- C21:C22: 1.366
- C22:S23: 1.701
- S23:N24: 1.636
- C18-C4: 1.547
- N24:C20: 1.324
- C16:C7: 1.424
- C16:C11: 1.415

angle: value (degrees)
- O1-C2-C3: 122.8
- O1-C2-C20: 119.5
- C3-C2-C20: 117.6
- C2-C3-C4: 111.7
- C3-C4-C5: 114.7
- C3-C4-C18: 113.8
- C5-C4-C18: 86.4
- C4-C5-C6: 119.7
- C4-C5-C17: 89.0
- C6-C5-C17: 117.8
- C5-C6-C7: 111.4
- C6-C7-C8: 120.2
- C6-C7-C16: 121.9
- C8-C7-C16: 117.9

**O=C(C[C@H]1[C@@H](Cc2cncc3ccccc23)C[C@@H]1Cl)c1ccsn1**

bond: length (Å)
- O1=C2: 1.215
- C2-C3: 1.506
- C3-C4: 1.509
- C4-C5: 1.557
- C5-C6: 1.527
- C6-C7: 1.505
- C7:C8: 1.376
- C8:N9: 1.357
- N9:C10: 1.311
- C10:C11: 1.416
- C11:C12: 1.415
- C12:C13: 1.370
- C13:C14: 1.413
- C14:C15: 1.372
- C15:C16: 1.420
- C5-C17: 1.552
- C17-C18: 1.532
- C18-Cl19: 1.778
- C2-C20: 1.491
- C20:C21: 1.418
- C21:C22: 1.367
- C22:S23: 1.701
- S23:N24: 1.635
- C18-C4: 1.532
- N24:C20: 1.325
- C16:C7: 1.424
- C16:C11: 1.417

angle: value (degrees)
- O1-C2-C3: 122.8
- O1-C2-C20: 119.6
- C3-C2-C20: 117.6
- C2-C3-C4: 112.5
- C3-C4-C5: 121.3
- C3-C4-C18: 118.1
- C5-C4-C18: 87.5
- C4-C5-C6: 114.8
- C4-C5-C17: 87.9
- C6-C5-C17: 114.9
- C5-C6-C7: 111.9
- C6-C7-C8: 118.9
- C6-C7-C16: 123.2
- C8-C7-C16: 117.8